Calculated acidities (gas phase, 298.15 K, machine-learned potential, ±0.6 kcal/mol):

C=CC1CC(C(N)=O)CCC1N(C)C

ion formed	atom	deprotonation enthalpy (kcal/mol)
C=CC1CC(C([NH-])=O)CCC1N(C)C	N	355.8
C=CC1C[C-](C(N)=O)CCC1N(C)C	C	371.5

O=P(O)(O)OCC(O)Oc1ccccc1

ion formed	atom	deprotonation enthalpy (kcal/mol)
O=P([O-])(O)OCC(O)Oc1ccccc1	O	316.6

CCC(N)CC=O

ion formed	atom	deprotonation enthalpy (kcal/mol)
CCC(N)[CH-]C=O	C	360.8
CCC([NH-])CC=O	N	385.3

C=Cc1ccc(P(C)C)c(Nc2cc(OCC)ccc2N)c1

ion formed	atom	deprotonation enthalpy (kcal/mol)
C=Cc1ccc(P(C)C)c([N-]c2cc(OCC)ccc2N)c1	N	344.1
C=Cc1ccc(P(C)C)c(Nc2cc(OCC)ccc2[NH-])c1	N	357.2

CC(C)(C)COC(=O)C(N)S(C)(=O)=O

ion formed	atom	deprotonation enthalpy (kcal/mol)
CC(C)(C)COC(=O)[C-](N)S(C)(=O)=O	C	346.6
[CH2-]S(=O)(=O)C(N)C(=O)OCC(C)(C)C	C	357.3

CN(C)CNC(=O)C(N)C(F)(F)F

ion formed	atom	deprotonation enthalpy (kcal/mol)
CN(C)C[N-]C(=O)C(N)C(F)(F)F	N	347.0
CN(C)CNC(=O)[C-](N)C(F)(F)F	C	356.3
CN(C)CNC(=O)C([NH-])C(F)(F)F	N	364.8

CC(=O)Oc1ccc(Br)[nH]1

ion formed	atom	deprotonation enthalpy (kcal/mol)
CC(=O)Oc1ccc(Br)[n-]1	N	335.0
[CH2-]C(=O)Oc1ccc(Br)[nH]1	C	353.4